Conformers, computed (isolated molecules, atoms numbered as in the SMILES, hydrogens last, ±0.1 kcal/mol)

**C/N=C(\Cl)CN**

conformer	shape	relative energy (kcal/mol)
1	N2-C3-C5-N6 -1°; C3-C5-N6-H12 -58°	0.00
2	N2-C3-C5-N6 123°; C3-C5-N6-H12 68°	2.44
3	N2-C3-C5-N6 -113°; C3-C5-N6-H12 75°	2.90

**C/N=C(/Cl)COC(C)=O**

conformer	shape	relative energy (kcal/mol)
1	N2-C3-C5-O6 130°; C3-C5-O6-C7 -73°; C5-O6-C7-C8 177°	0.00
2	N2-C3-C5-O6 110°; C3-C5-O6-C7 177°; C5-O6-C7-C8 -179°	1.45
3	N2-C3-C5-O6 44°; C3-C5-O6-C7 71°; C5-O6-C7-C8 180°	1.46

**C/N=C(\Cl)COC(C)=O**

conformer	shape	relative energy (kcal/mol)
1	N2-C3-C5-O6 3°; C3-C5-O6-C7 -78°; C5-O6-C7-C8 173°	0.00
2	N2-C3-C5-O6 -150°; C3-C5-O6-C7 66°; C5-O6-C7-C8 -178°	1.28
3	N2-C3-C5-O6 150°; C3-C5-O6-C7 -66°; C5-O6-C7-C8 177°	1.31
4	N2-C3-C5-O6 122°; C3-C5-O6-C7 171°; C5-O6-C7-C8 -179°	1.40

**C/N=C(\Cl)Cc1ccc(C(F)(F)F)cc1**

conformer	shape	relative energy (kcal/mol)
1	N2-C3-C5-C6 111°; C3-C5-C6-C7 -68°; C8-C9-C10-F11 43°	0.00
2	N2-C3-C5-C6 108°; C3-C5-C6-C7 -71°; C8-C9-C10-F11 -163°	0.01
3	N2-C3-C5-C6 -107°; C3-C5-C6-C7 73°; C8-C9-C10-F11 -156°	0.01
4	N2-C3-C5-C6 -110°; C3-C5-C6-C7 -101°; C8-C9-C10-F11 168°	0.10

**C/N=C(/Cl)Cc1ccc(C)cc1**

conformer	shape	relative energy (kcal/mol)
1	N2-C3-C5-C6 106°; C3-C5-C6-C7 126°	0.00
2	N2-C3-C5-C6 73°; C3-C5-C6-C7 -125°	0.25

**C/N=C(/Cl)Cc1ccc(F)cc1**

conformer	shape	relative energy (kcal/mol)
1	N2-C3-C5-C6 -103°; C3-C5-C6-C7 42°	0.00
2	N2-C3-C5-C6 75°; C3-C5-C6-C7 58°	0.30